Interaction energies, computed (isolated molecules, molecules kept rigid in the shapes that they have in contact, zero with the same shapes far apart, ±0.4 kJ/mol)

**C[SiH2][C@@H]1CO1 and F (hydrogen fluoride), O···H**

distance (Å): energy (kJ/mol)
1.25: -1
1.45: -37
1.65: -44
1.85: -41
2.05: -34
2.35: -24
2.65: -17
3.15: -10
3.65: -6
4.65: -2
5.65: -1
7.65: 0

**O=C[O-] (formate) and Oc1ccccn1 (2-hydroxypyridine), O···H**

0.99: -21
1.19: -111
1.39: -128
1.59: -120
1.79: -104
2.09: -80
2.39: -60
2.89: -38
3.39: -25
4.39: -12
5.39: -6
7.39: -2

**OC/C=C/CCl and CC#N (acetonitrile), H···N**

1.62: -17
1.82: -30
2.02: -33
2.22: -32
2.42: -28
2.72: -22
3.02: -17
3.52: -11
4.02: -7
5.02: -3
6.02: -1
8.02: 0